# Computed bond strengths (gas phase, 298.15 K, some bonds left out, from a machine-learned potential, ±0.5 kcal/mol)

## O=[N+]([O-])c1cc(Cl)no1

bond  radicals formed                                  bond dissociation enthalpy (kcal/mol)
C-N   O=[N+][O-] + Clc1c[c]on1                         68.6
C-Cl  O=[N+]([O-])c1c[c]no1 + [Cl] (chlorine atom)     97.7
C-H   O=[N+]([O-])c1[c]c(Cl)no1 + [H] (hydrogen atom)  124.5

## O=[N+]([O-])c1cc(S)on1

bond  radicals formed                                  bond dissociation enthalpy (kcal/mol)
S-H   O=[N+]([O-])c1cc([S])on1 + [H] (hydrogen atom)   80.1
C-S   O=[N+]([O-])c1c[c]on1 + [SH] (sulfanyl radical)  94.2
C-H   O=[N+]([O-])c1[c]c(S)on1 + [H] (hydrogen atom)   124.4

## O=[N+]([O-])c1ccc(-c2ccon2)cc1

bond  radicals formed                                         bond dissociation enthalpy (kcal/mol)
C-N   O=[N+][O-] + [c]1ccc(-c2ccon2)cc1                       73.4
C-H   O=[N+]([O-])c1c[c]c(-c2ccon2)cc1 + [H] (hydrogen atom)  115.0
C-H   O=[N+]([O-])c1[c]cc(-c2ccon2)cc1 + [H] (hydrogen atom)  115.7
C-H   O=[N+]([O-])c1ccc(-c2c[c]on2)cc1 + [H] (hydrogen atom)  119.2
C-H   O=[N+]([O-])c1ccc(-c2[c]con2)cc1 + [H] (hydrogen atom)  121.1
C-C   O=[N+]([O-])c1cc[c]cc1 + [c]1ccon1                      123.6

## OB(O)c1ccno1

bond  radicals formed                        bond dissociation enthalpy (kcal/mol)
C-H   OB(O)c1c[c]no1 + [H] (hydrogen atom)   117.3
O-H   [O]B(O)c1ccno1 + [H] (hydrogen atom)   119.1
C-H   OB(O)c1[c]cno1 + [H] (hydrogen atom)   121.7
C-B   O[B]O + [c]1ccno1                      127.3
B-O   [OH] (hydroxyl radical) + O[B]c1ccno1  151.5